# Geometry and vibrations (calculated, isolated molecules, Å, at the energy minimum)

## O=C(OC(=O)[C@@H]1CCC[C@@H]2CCC[C@H]21)c1nccnc1/C=N/O, C16H19N3O4

Harmonic vibrations (cm^-1): 13, 24, 39, 57, 70, 78, 90, 100, 120, 141, 153, 177, 179, 194, 219, 257, 297, 317, 328, 351, 357, 389, 407, 434, 450, 462, 477, 514, 536, 560, 598, 613, 633, 657, 713, 726, 753, 770, 789, 834, 837, 870, 874, 878, 893, 915, 919, 937, 951, 955, 980, 988, 994, 1017, 1025, 1046, 1056, 1075, 1093, 1098, 1114, 1126, 1147, 1159, 1190, 1197, 1202, 1220, 1233, 1248, 1250, 1271, 1282, 1290, 1296, 1304, 1313, 1321, 1328, 1330, 1347, 1352, 1370, 1381, 1383, 1403, 1410, 1426, 1461, 1490, 1493, 1494, 1495, 1502, 1505, 1522, 1582, 1605, 1680, 1819, 1840, 2976, 3007, 3018, 3024, 3037, 3038, 3041, 3056, 3066, 3073, 3080, 3090, 3094, 3098, 3116, 3158, 3186, 3203, 3833
Zero-point energy: 896.3 kJ/mol
Entropy at 298.15 K (vibrations below 60 cm^-1 counted as 60): 624.9 J/(mol K)
Rotational constants (GHz): 0.457, 0.171, 0.138

42
O=C(OC(=O)[C@@H]1CCC[C@@H]2CCC[C@H]21)c1nccnc1/C=N/O
H 2.246 -2.102 -1.068
H 1.304 -2.830 2.554
N -1.181 -0.223 -4.337
N -2.428 1.507 -0.733
H 1.654 -0.200 4.682
O -0.731 -0.932 -1.004
C -2.178 0.858 -1.863
C 0.267 0.997 3.443
C 0.989 -0.317 3.827
H 3.029 -3.433 0.874
H 2.598 -0.080 2.431
C -1.909 0.823 -4.375
H -0.136 -1.033 1.555
O -0.898 -0.680 -5.615
H -0.747 1.013 3.837
C 0.716 -0.347 1.474
H -2.223 1.283 -5.307
H 0.898 -2.617 -0.065
C 1.779 -1.973 -0.090
C -1.880 -0.602 -1.682
O 0.485 0.844 -1.723
N -2.741 2.721 -3.228
H -3.395 4.373 -2.182
C 1.326 -0.516 0.086
H -3.049 3.309 0.062
H 0.783 1.861 3.858
H -0.695 1.328 1.474
C 2.752 -2.387 1.013
C 2.167 -2.172 2.410
C -2.295 1.469 -3.121
C 0.360 -0.085 -0.979
O -2.655 -1.461 -1.965
H 0.260 -1.089 4.082
C -2.846 2.770 -0.853
C -3.024 3.362 -2.094
H 1.004 1.781 1.540
H 3.671 -1.802 0.919
C 0.272 1.051 1.894
C 1.721 -0.730 2.555
H -0.356 -1.456 -5.450
H 2.904 -2.436 3.171
H 2.184 0.153 -0.010

## O=C(OC(=O)[C@@H]1CCC[C@H]2CCC[C@@H]21)c1nccnc1/C=N\O, C16H19N3O4

Harmonic vibrations (cm^-1): 13, 34, 40, 56, 68, 91, 99, 116, 134, 142, 162, 180, 203, 225, 252, 257, 290, 326, 332, 344, 370, 378, 416, 433, 465, 481, 508, 533, 542, 576, 609, 620, 651, 682, 723, 742, 769, 786, 799, 820, 844, 856, 872, 879, 889, 896, 908, 914, 916, 929, 962, 972, 987, 995, 1029, 1053, 1058, 1067, 1080, 1090, 1101, 1115, 1131, 1145, 1172, 1182, 1195, 1199, 1218, 1246, 1261, 1262, 1280, 1292, 1301, 1312, 1323, 1327, 1330, 1331, 1351, 1364, 1376, 1383, 1389, 1393, 1411, 1426, 1430, 1480, 1488, 1493, 1495, 1502, 1504, 1522, 1584, 1598, 1688, 1803, 1873, 2976, 3006, 3027, 3031, 3035, 3046, 3054, 3058, 3068, 3071, 3081, 3091, 3092, 3102, 3120, 3185, 3199, 3201, 3813
Zero-point energy: 897.2 kJ/mol
Entropy at 298.15 K (vibrations below 60 cm^-1 counted as 60): 614.9 J/(mol K)
Rotational constants (GHz): 0.649, 0.151, 0.137

42
O=C(OC(=O)[C@@H]1CCC[C@H]2CCC[C@@H]21)c1nccnc1/C=N\O
H 1.549 1.355 -4.592
H -0.148 2.718 1.412
N 0.842 1.516 2.451
H -3.771 -0.656 5.799
C -2.083 0.342 1.813
H 3.317 -0.495 -0.090
N -0.509 -0.130 5.216
O -3.003 0.911 1.323
O -1.115 -0.336 1.100
H -1.640 0.404 -2.719
H 3.268 0.808 -2.229
H 1.675 -0.400 -4.628
C -0.041 -1.001 -0.892
C 0.644 0.557 3.274
H -0.555 -0.310 -5.389
H -0.829 1.276 -4.702
C 2.367 -0.212 -0.545
C -0.707 0.127 -0.148
C -1.032 -0.333 -3.242
H 0.575 -1.667 -2.784
C -0.630 0.178 3.921
H -1.523 -0.690 6.920
H 2.936 -0.896 -2.512
H 1.529 0.009 3.565
C 1.121 0.436 -4.193
C 1.200 0.350 -2.674
H -1.671 -1.182 -3.482
C -2.866 -0.430 5.251
H 2.061 0.722 -0.067
H 1.680 -2.248 -0.661
C -0.388 0.300 -4.503
C -1.624 -0.436 5.874
H 0.836 1.290 -2.251
C 1.333 -1.298 -0.249
H -0.681 -1.873 -0.746
C 2.541 0.014 -2.048
C -1.882 0.122 3.285
O -0.334 2.225 2.217
H 1.218 -1.436 0.827
O -0.828 1.267 -0.479
C 0.163 -0.733 -2.377
N -2.995 -0.167 3.954